Calculated positions (Å), a relaxed molecule. Atoms in no particular order

H1: at (-0.218, -2.194, 2.666)
H2: at (1.069, 4.154, -1.392)
H3: at (0.483, -2.383, -0.976)
C4: at (-0.100, 0.150, 1.329)
H5: at (0.207, -3.273, 1.335)
O6: at (0.506, 1.762, -0.321)
H7: at (1.183, 3.485, -3.038)
H8: at (-2.165, -0.870, -0.259)
C9: at (-1.727, -1.565, 0.455)
H10: at (-2.302, -1.506, 1.380)
C11: at (0.525, -1.359, -0.603)
H12: at (-0.707, 0.207, 2.232)
C13: at (-0.253, -1.256, 0.707)
H14: at (-1.830, -2.574, 0.055)
H15: at (2.275, 2.924, -1.741)
C16: at (-0.560, 1.240, 0.408)
C17: at (0.277, 2.205, -1.612)
C18: at (0.311, -2.255, 1.714)
H19: at (0.108, -0.708, -1.371)
H20: at (1.370, -2.070, 1.899)
C21: at (1.269, 3.261, -1.981)
H22: at (1.574, -1.095, -0.459)
O23: at (-0.571, 1.743, -2.313)
O24: at (-1.669, 1.662, 0.300)
H25: at (0.945, 0.320, 1.586)

SMILES: CC(=O)OC(=O)CC(C)(C)C